**Calculated geometry (isolated molecules, Å, at the energy minimum)**

51
C19H29NOS
H -4.935 -4.632 0.616
H 1.594 1.807 -1.858
C 1.970 4.103 -0.367
H -1.210 0.953 0.764
H 1.167 2.313 0.524
O -0.489 -3.162 -0.888
C 2.093 2.639 0.044
C -1.087 -0.969 -0.199
H -3.495 1.131 -0.495
H 3.110 5.627 -1.390
H 3.487 0.212 -0.089
C 0.164 -0.405 -0.888
H -3.071 -3.655 -0.687
H 4.461 4.038 -2.767
H 3.886 1.613 -2.721
H 2.888 2.536 0.792
C 2.606 0.277 -0.736
C -1.532 -0.069 0.980
C -2.984 -3.580 3.176
H 1.713 -1.397 0.234
C -4.097 -4.182 1.130
C 2.422 1.737 -1.144
H 0.366 -0.980 -1.792
H -4.892 -4.561 3.090
C -4.073 -4.144 2.521
C 3.228 4.589 -1.077
C -1.963 -3.050 1.043
H -0.091 0.607 -1.208
N -2.978 -0.068 1.126
H 1.115 4.213 -1.043
H -1.077 -2.623 2.951
H 4.530 2.141 -1.174
H 1.225 0.139 0.919
C -3.049 -3.639 0.393
C 3.677 2.244 -1.854
H 1.762 4.722 0.507
S -2.489 -0.890 -1.371
C 1.423 -0.377 -0.024
H -3.271 -0.961 1.505
H -2.948 -3.563 4.256
C -0.832 -2.417 0.271
C -1.932 -3.047 2.438
H 2.839 -0.307 -1.632
H -4.556 -0.271 -0.237
H -0.461 -4.091 -0.644
H 4.069 4.561 -0.377
C -3.531 0.086 -0.194
H 2.740 3.793 -3.011
H -1.068 -0.375 1.917
H 0.029 -2.371 0.948
C 3.546 3.703 -2.276
SMILES: O[C@H](c1ccccc1)[C@]1(CCCC2CCCCC2)CNCS1

18
C4H10BNO2
H -1.790 -1.345 -0.474
H -2.015 1.709 -0.383
B 1.687 -1.015 0.189
N 0.663 -0.117 0.615
H 2.869 -0.664 1.698
H 2.205 -2.379 -1.077
H -3.291 -0.435 -0.682
H 0.253 0.931 -1.218
C 0.785 1.305 0.881
H 1.707 1.798 0.599
C -1.596 0.760 -0.042
H 0.332 1.657 1.799
H -1.824 0.666 1.022
C -2.211 -0.399 -0.814
C -0.103 0.794 -0.201
O 2.843 -1.200 0.906
O 1.489 -1.757 -0.939
H -2.004 -0.308 -1.880
SMILES: CC[C@H]1C[N@]1B(O)O

17
C6H8N2S
H 1.584 -1.219 -1.400
H -0.023 0.742 2.330
H 1.785 -1.004 1.037
C 0.048 0.146 -0.822
H -1.728 0.407 2.019
C 0.995 -1.632 0.623
H -0.010 -1.947 -1.246
H -1.460 2.669 0.356
C -0.069 1.094 -1.862
H 1.328 -2.667 0.666
N -0.980 1.963 -0.170
C -0.558 0.749 0.258
S -0.448 -1.546 1.712
H 0.275 1.018 -2.880
C -0.715 0.244 1.650
N -0.693 2.197 -1.464
C 0.668 -1.214 -0.806
SMILES: c1n[nH]c2c1CCSC2

20
C6H6F3NO4
F 1.876 3.862 0.728
F -0.081 3.381 -0.000
H -3.277 -0.950 -0.444
H -2.639 -1.296 -2.060
C 1.620 -0.879 0.676
O -1.618 -2.199 -0.492
C 0.578 -1.884 0.244
H 0.747 2.031 2.026
H 1.024 -2.539 -0.502
O -0.812 -0.108 -0.621
C 1.209 3.093 -0.131
H 0.302 -2.497 1.103
O 1.455 1.773 0.086
C -2.835 -1.714 -1.077
F 1.596 3.378 -1.351
C -0.673 -1.267 -0.327
H -3.485 -2.578 -1.148
C 1.088 1.291 1.314
O 2.781 -0.971 0.375
N 1.143 0.073 1.601
SMILES: COC(=O)CC(=O)/N=C\OC(F)(F)F